Calculated positions (Å), displacements from the relaxed shape (Å), forces (eV/Å, ±0.009) and work on the way back, half of force times distance (eV), a distorted molecule. Atoms in the order of the SMILES, hydrogens last

**CS/C=C/C=C/C=C/NC(C)=O**

atom,x (Å),y (Å),z (Å),dx (Å),dy (Å),dz (Å),Fx (eV/Å),Fy (eV/Å),Fz (eV/Å),work (eV)
C1,3.58,-2.21,4.83,-0.07,0.01,0.00,4.08,-1.43,-3.21,0.15
S2,4.07,-1.16,3.35,0.03,0.01,-0.06,-1.64,-0.37,0.16,0.03
C3,2.53,-1.29,2.36,-0.05,0.10,-0.12,2.27,-2.05,3.13,0.35
C4,1.98,-0.35,1.58,-0.08,0.08,-0.11,6.65,0.12,5.55,0.57
C5,1.01,-0.74,0.86,0.07,-0.10,0.04,-8.49,2.45,-7.70,0.57
C6,0.40,0.27,0.04,-0.02,-0.05,0.01,1.53,-1.05,0.99,-0.02
C7,-0.69,0.03,-0.88,0.02,-0.10,-0.03,4.35,6.33,0.30,0.28
C8,-1.08,0.99,-1.71,0.11,-0.13,-0.09,-0.64,5.99,-0.01,0.42
N9,-2.24,1.00,-2.47,0.03,0.04,0.02,-1.82,-8.60,0.50,0.19
C10,-2.68,1.89,-3.31,0.07,-0.10,-0.05,-2.53,1.89,-0.70,0.17
C11,-3.92,1.63,-4.19,0.01,-0.01,-0.06,-0.32,-2.57,2.57,0.07
O12,-2.28,3.00,-3.15,-0.01,-0.10,0.08,1.19,3.35,-0.99,0.21
H13,4.52,-2.34,5.36,-0.02,-0.09,-0.09,0.15,0.52,0.30,0.04
H14,3.44,-3.24,4.51,0.04,-0.02,0.01,-0.87,0.16,-0.22,0.02
H15,2.89,-1.78,5.40,0.06,0.02,0.00,-2.89,1.50,2.02,0.07
H16,2.12,-2.30,2.60,-0.02,0.08,0.10,-0.03,0.97,-0.90,0.01
H17,2.48,0.60,1.68,-0.03,0.04,-0.02,-0.38,0.59,-0.70,-0.02
H18,0.54,-1.68,0.70,0.05,-0.05,-0.11,0.38,-0.98,0.71,0.01
H19,0.93,1.27,0.10,0.06,-0.04,0.06,-1.11,-1.13,-0.40,0.02
H20,-1.24,-0.74,-0.88,-0.08,0.12,0.00,-3.63,-6.44,0.28,0.24
H21,-0.84,2.24,-1.67,-0.06,0.13,-0.04,0.33,-3.88,-0.02,0.26
H22,-2.81,0.03,-2.59,-0.11,-0.03,-0.03,2.17,2.75,0.57,0.17
H23,-4.80,2.12,-3.68,0.02,0.02,0.02,0.97,-0.32,-0.45,0.00
H24,-3.77,2.09,-5.14,0.01,0.03,-0.03,-0.01,-0.28,-0.74,-0.01
H25,-4.14,0.46,-4.11,-0.04,-0.10,0.10,0.31,2.49,-1.03,0.18

Sum of the work: 3.98 eV. Energy above the relaxed shape: 4.03 eV